A distorted molecule, computed positions (Å) and forces (eV/Å, ±0.009). Atoms in the order of the SMILES, hydrogens last

CS[C@H]1C[C@H]1/C=C\CCl:

Energy above the relaxed shape: 1.106 eV

{"atoms": ["C", "S", "C", "C", "C", "C", "C", "C", "Cl", "H", "H", "H", "H", "H", "H", "H", "H", "H", "H", "H"],
 "positions": [[-0.947, -1.248, -2.221], [-2.245, -0.464, -1.156], [-1.315, 0.949, -0.717], [-1.649, 1.562, 0.665], [-0.277, 0.885, 0.38], [0.025, -0.416, 0.995], [1.221, -0.815, 1.424], [2.574, -0.055, 1.229], [3.299, -0.775, -0.292], [-0.763, -0.695, -2.994], [-0.091, -1.53, -1.53], [-1.436, -2.145, -2.614], [-1.087, 1.668, -1.416], [-2.289, 0.999, 1.35], [-1.623, 2.699, 0.767], [0.546, 1.497, 0.185], [-0.838, -1.07, 1.171], [1.297, -1.848, 1.881], [2.452, 0.94, 1.031], [3.186, -0.282, 1.978]],
 "forces": [[-1.537, -3.911, 5.578], [0.451, -0.342, -0.988], [-0.915, -0.363, 2.924], [1.448, 0.807, -0.486], [-1.561, -0.879, 0.218], [-0.532, 0.171, 0.547], [1.445, -0.67, 0.427], [-3.986, -3.159, -2.965], [0.101, 0.289, 0.397], [1.572, 3.525, -4.138], [-0.843, 0.476, -1.277], [0.243, -0.107, 0.274], [0.195, 1.253, -1.811], [0.122, 0.312, -0.414], [-0.228, -1.863, -0.166], [1.054, 1.006, -0.063], [0.418, 0.232, -0.141], [0.088, 1.385, -0.571], [-0.203, 2.453, -0.269], [2.669, -0.618, 2.921]]}